Calculated reaction energies (gas phase, 298.15 K, machine-learned potential, ±0.03 eV)

reaction: ΔH (eV)
OCc1ccc(Br)s1 + Cl -> OCc1ccc(Cl)s1 + Br: 0.072
OCc1ccc(Br)s1 + ClCl -> OCc1sc(Br)cc1Cl + Cl: -1.196
OCc1ccc(CO)s1 + O[N+](=O)[O-] -> O=[N+]([O-])c1cc(CO)sc1CO + O: -1.322
OCc1ccc(CO)s1 + ClCl -> OCc1ccc(C(O)Cl)s1 + Cl: -1.365
Oc1ccc(Br)s1 + O[N+](=O)[O-] -> O=[N+]([O-])c1cc(O)sc1Br + O: -1.097
Oc1ccc(Br)s1 + ClCl -> Oc1sc(Br)cc1Cl + Cl: -1.237
Oc1ccc(C2CC2)s1 + O[N+](=O)[O-] -> O=[N+]([O-])c1cc(O)sc1C1CC1 + O: -1.281
Oc1ccc(C2CC2)s1 + ClCl -> Oc1cc(Cl)c(C2CC2)s1 + Cl: -1.235